Conformers of COC[C@@H]([C@@H]1CN[C@@H]2OCNC[C@]21OC(F)(F)F)C(F)(F)F (calculated, isolated molecules, atoms numbered as in the SMILES, hydrogens last, ±0.4 kJ/mol)

| conformer | shape | energy above the lowest (kJ/mol) |
| --- | --- | --- |
| 1 | C1-O2-C3-C4 -178°; O2-C3-C4-C5 -54°; C3-C4-C5-C6 -52°; C12-C13-O14-C15 -159°; C13-O14-C15-F16 -55°; N7 on C8 equatorial; O14 on C13 axial; C5 on C13 equatorial | 0.00 |
| 2 | C1-O2-C3-C4 177°; O2-C3-C4-C5 158°; C3-C4-C5-C6 -40°; C12-C13-O14-C15 37°; C13-O14-C15-F16 -79°; N7 on C8 equatorial; O14 on C13 axial; C5 on C13 equatorial | 3.79 |
| 3 | C1-O2-C3-C4 -117°; O2-C3-C4-C5 -52°; C3-C4-C5-C6 -54°; C12-C13-O14-C15 -160°; C13-O14-C15-F16 -173°; N7 on C8 equatorial; O14 on C13 axial; C5 on C13 equatorial | 7.33 |
| 4 | C1-O2-C3-C4 176°; O2-C3-C4-C5 149°; C3-C4-C5-C6 -59°; C12-C13-O14-C15 -75°; C13-O14-C15-F16 -67°; N7 on C8 equatorial; O14 on C13 axial; C5 on C13 equatorial | 10.84 |
| 5 | C1-O2-C3-C4 -175°; O2-C3-C4-C5 87°; C3-C4-C5-C6 75°; C12-C13-O14-C15 -91°; C13-O14-C15-F16 62°; N7 on C8 equatorial; O14 on C13 axial; C5 on C13 equatorial | 12.59 |